# Calculated isomers of C10H14S (isolated molecules, 298.15 K, ±2 kJ/mol)

isomer: enthalpy above the lowest of these (kJ/mol)
- CC(C)(S)Cc1ccccc1: 0
- CC(C)(CS)c1ccccc1: 10
- C[C@@H](CCS)c1ccccc1: 13
- C=C/C=C/S[C@@H](C=C)CC=C: 252
- C=CC/C=C\SC(C=C)C=C: 273
- C=CC(C=C)S/C=C\C1CC1: 293
- C=C[C@@H](C#CC)S/C=C\CC: 302
- C#CC[C@@H](C=C)S/C=C/CC: 313